**Isomers, calculated (isolated molecules, 298.15 K)**

C3H7ClN2O3S (±0.5 kcal/mol):

isomer	relative enthalpy (kcal/mol)
NC(=O)CS(=O)(=O)NCCl	4.5
CS(=O)(=O)NC(=O)NCCl	0.0
NC(=O)CNS(=O)(=O)CCl	9.3

C10H15N (±0.5 kcal/mol):

isomer	relative enthalpy (kcal/mol)
CCCc1cccc(CN)c1	5.4
CCCCc1cccc(N)c1	0.0
C[C@@H](c1ccccc1)N(C)C	16.1
CC[C@@H](CN)c1ccccc1	5.3

C10H14O2 (±0.2 kcal/mol):

isomer	relative enthalpy (kcal/mol)
CC/C=C/C=C\C=C\CC(=O)O	1.5
CC/C=C/C=C/C=C/CC(=O)O	0.0
CC/C=C/C=C/C=C\CC(=O)O	1.0
CC/C=C/C=C\C=C/CC(=O)O	2.5

C8H16O (±0.19 kcal/mol):

isomer	relative enthalpy (kcal/mol)
CC(C)(C)[C@@H]1C[C@H]1CO	0.0
CC(C)(C)[C@@H]1C[C@@H]1CO	4.3

C8H13F3O2 (±0.2 kcal/mol):

isomer	relative enthalpy (kcal/mol)
OC[C@]1(O)CC[C@@H](C(F)(F)F)CC1	0.0
OC[C@]1(O)CC[C@H](C(F)(F)F)CC1	1.1

C9H12N4O3S (±0.3 kcal/mol):

isomer	relative enthalpy (kcal/mol)
CC(=O)NCC(=O)Nc1cscc1N/C=N/O	1.5
CC(=O)NCC(=O)Nc1cscc1N/C=N\O	0.0

C9H15NO2 (±0.2 kcal/mol):

isomer	relative enthalpy (kcal/mol)
C=C[C@@H](CC)N/C=C/OC(C)=O	2.3
C=C[C@@H](CC)N/C=C\OC(C)=O	0.0

C8H10O5 (±0.2 kcal/mol):

isomer	relative enthalpy (kcal/mol)
C=C[C@@H](CC(=O)O)O/C=C\C(=O)O	2.9
C=C[C@@H](CC(=O)O)O/C=C/C(=O)O	0.0